Computed effects of one substituent (gas phase, 298.15 K, from a machine-learned potential, ±2 kJ/mol)

Bond dissociation enthalpy:

substituent      molecule        product                 bond dissociation enthalpy (kJ/mol)
formyl           CC(Br)CC=O      C[CH]Br + [CH2]C=O      341.4
carboxy          CC(Br)CC(=O)O   C[CH]Br + [CH2]C(=O)O   355.0
methoxycarbonyl  COC(=O)CC(C)Br  [CH2]C(=O)OC + C[CH]Br  355.9
cyclopropyl      CC(Br)CC1CC1    C[CH]Br + [CH2]C1CC1    362.6
hydroxy          CC(Br)CO        C[CH]Br + [CH2]O        366.2
acetoxy          CC(=O)OCC(C)Br  [CH2]OC(C)=O + C[CH]Br  369.7
ethyl            CCCC(C)Br       [CH2]CC + C[CH]Br       373.0
chloromethyl     CC(Br)CCCl      C[CH]Br + [CH2]CCl      373.9
H                CC(C)Br         [CH3] + C[CH]Br         374.6
2-hydroxyethyl   CC(Br)CCCO      C[CH]Br + [CH2]CCO      375.4
hydroxymethyl    CC(Br)CCO       C[CH]Br + [CH2]CO       376.8
fluoromethyl     CC(Br)CCF       C[CH]Br + [CH2]CF       377.5
propargyl        C#CCCC(C)Br     C#CC[CH2] + C[CH]Br     379.1

substituent  molecule                  product                           bond dissociation enthalpy (kJ/mol)
amino        NC(CC=O)CCc1ccccc1        N[C](CC=O)CCc1ccccc1 + [H]        379.7
silyl        O=CCC([SiH3])CCc1ccccc1   O=CC[C]([SiH3])CCc1ccccc1 + [H]   393.5
hydroxy      O=CCC(O)CCc1ccccc1        O=CC[C](O)CCc1ccccc1 + [H]        394.4
2-oxopropyl  CC(=O)CC(CC=O)CCc1ccccc1  CC(=O)C[C](CC=O)CCc1ccccc1 + [H]  405.0
acetoxy      CC(=O)OC(CC=O)CCc1ccccc1  CC(=O)O[C](CC=O)CCc1ccccc1 + [H]  412.8
H            O=CCCCCc1ccccc1           O=CC[CH]CCc1ccccc1 + [H]          415.8

Deprotonation enthalpy:

substituent       molecule                    product                         deprotonation enthalpy (kJ/mol)
vinyl             C=CCC(=O)NCOc1ccccc1        C=C[CH-]C(=O)NCOc1ccccc1        1472.9
cyanomethyl       N#CCCC(=O)NCOc1ccccc1       N#CC[CH-]C(=O)NCOc1ccccc1       1480.0
trifluoromethoxy  O=C(COC(F)(F)F)NCOc1ccccc1  O=C([CH-]OC(F)(F)F)NCOc1ccccc1  1487.9
allyl             C=CCCC(=O)NCOc1ccccc1       C=CC[CH-]C(=O)NCOc1ccccc1       1522.5
cyclopropyl       O=C(CC1CC1)NCOc1ccccc1      O=C([CH-]C1CC1)NCOc1ccccc1      1526.6
H                 CC(=O)NCOc1ccccc1           [CH2-]C(=O)NCOc1ccccc1          1534.3
isopropyl         CC(C)CC(=O)NCOc1ccccc1      CC(C)[CH-]C(=O)NCOc1ccccc1      1545.3